Calculated conformers of OC/C=C/c1cccc(C2CC2)c1 (isolated molecules, atoms numbered as in the SMILES, hydrogens last, ±0.4 kJ/mol):

conformer: shape | relative energy (kJ/mol)
- 1: H14-O1-C2-C3 -54°; O1-C2-C3-C4 121°; C3-C4-C5-C6 171°; C8-C9-C10-C11 -148° | 0.00
- 2: H14-O1-C2-C3 -55°; O1-C2-C3-C4 119°; C3-C4-C5-C6 10°; C8-C9-C10-C11 34° | 0.18
- 3: H14-O1-C2-C3 -55°; O1-C2-C3-C4 119°; C3-C4-C5-C6 -179°; C8-C9-C10-C11 138° | 3.78
- 4: H14-O1-C2-C3 -54°; O1-C2-C3-C4 119°; C3-C4-C5-C6 173°; C8-C9-C10-C11 51° | 3.95
- 5: H14-O1-C2-C3 54°; O1-C2-C3-C4 -120°; C3-C4-C5-C6 5°; C8-C9-C10-C11 -122° | 4.03